Enthalpies of homolysis of CC(=O)Nc1oc(C)cc1CN (calculated, gas phase, 298.15 K, ±0.5 kcal/mol):

{"bond": "C-C", "radicals_formed": "[CH3] + Cc1cc(CN)c(N[C]=O)o1", "enthalpy_of_homolysis_kcal_per_mol": 89.0}
{"bond": "C-N", "radicals_formed": "C[C]=O + Cc1cc(CN)c([NH])o1", "enthalpy_of_homolysis_kcal_per_mol": 68.6}
{"bond": "C-N", "radicals_formed": "CC([NH])=O + Cc1cc(CN)[c]o1", "enthalpy_of_homolysis_kcal_per_mol": 117.9}
{"bond": "C-C", "radicals_formed": "CC(=O)Nc1o[c]cc1CN + [CH3]", "enthalpy_of_homolysis_kcal_per_mol": 112.6}
{"bond": "C-C", "radicals_formed": "CC(=O)Nc1[c]cc(C)o1 + [CH2]N", "enthalpy_of_homolysis_kcal_per_mol": 104.9}
{"bond": "C-N", "radicals_formed": "[CH2]c1cc(C)oc1NC(C)=O + [NH2]", "enthalpy_of_homolysis_kcal_per_mol": 73.9}
{"bond": "C-H", "radicals_formed": "[CH2]C(=O)Nc1oc(C)cc1CN + [H]", "enthalpy_of_homolysis_kcal_per_mol": 99.1}
{"bond": "N-H", "radicals_formed": "CC(=O)[N]c1oc(C)cc1CN + [H]", "enthalpy_of_homolysis_kcal_per_mol": 83.1}
{"bond": "C-H", "radicals_formed": "[CH2]c1cc(CN)c(NC(C)=O)o1 + [H]", "enthalpy_of_homolysis_kcal_per_mol": 85.4}
{"bond": "C-H", "radicals_formed": "CC(=O)Nc1oc(C)[c]c1CN + [H]", "enthalpy_of_homolysis_kcal_per_mol": 119.5}
{"bond": "C-H", "radicals_formed": "CC(=O)Nc1oc(C)cc1[CH]N + [H]", "enthalpy_of_homolysis_kcal_per_mol": 81.4}
{"bond": "N-H", "radicals_formed": "CC(=O)Nc1oc(C)cc1C[NH] + [H]", "enthalpy_of_homolysis_kcal_per_mol": 100.5}